Conformers (computed, isolated molecules, atoms numbered as in the SMILES, hydrogens last, from a machine-learned potential, ±0.4 kJ/mol):

**C[C@H](CF)OC(=O)CC(=O)O**

{"conformer": "1", "shape": "C1-C2-C3-F4 -53°; C1-C2-O5-C6 -158°; C2-O5-C6-O7 0°; O5-C6-C8-C9 -179°; C6-C8-C9-O10 179°; hydrogen bond O11-H···O7 1.75 Å", "delta_e_kj_per_mol": 0.00}
{"conformer": "2", "shape": "C1-C2-C3-F4 -53°; C1-C2-O5-C6 -156°; C2-O5-C6-O7 -4°; O5-C6-C8-C9 -77°; C6-C8-C9-O10 -5°", "delta_e_kj_per_mol": 0.36}
{"conformer": "3", "shape": "C1-C2-C3-F4 179°; C1-C2-O5-C6 -132°; C2-O5-C6-O7 5°; O5-C6-C8-C9 -178°; C6-C8-C9-O10 177°; hydrogen bond O11-H···O7 1.74 Å", "delta_e_kj_per_mol": 1.53}
{"conformer": "4", "shape": "C1-C2-C3-F4 173°; C1-C2-O5-C6 -85°; C2-O5-C6-O7 1°; O5-C6-C8-C9 -180°; C6-C8-C9-O10 96°", "delta_e_kj_per_mol": 2.38}
{"conformer": "5", "shape": "C1-C2-C3-F4 173°; C1-C2-O5-C6 -85°; C2-O5-C6-O7 3°; O5-C6-C8-C9 42°; C6-C8-C9-O10 -120°", "delta_e_kj_per_mol": 2.41}

**C#C[C@H]1C(=O)N[C@@H]1c1cccs1**

{"conformer": "1", "shape": "N6-C7-C8-C9 151°", "delta_e_kj_per_mol": 0.00}
{"conformer": "2", "shape": "N6-C7-C8-C9 -20°", "delta_e_kj_per_mol": 2.20}

**S[P@H]C[C@H]1CO1**

{"conformer": "1", "shape": "H7-S1-P2-C3 -128°; S1-P2-C3-C4 -53°; P2-C3-C4-C5 96°", "delta_e_kj_per_mol": 0.00}
{"conformer": "2", "shape": "H7-S1-P2-C3 -118°; S1-P2-C3-C4 -54°; P2-C3-C4-C5 -140°", "delta_e_kj_per_mol": 0.72}
{"conformer": "3", "shape": "H7-S1-P2-C3 59°; S1-P2-C3-C4 -46°; P2-C3-C4-C5 -131°", "delta_e_kj_per_mol": 4.13}
{"conformer": "4", "shape": "H7-S1-P2-C3 53°; S1-P2-C3-C4 -56°; P2-C3-C4-C5 97°", "delta_e_kj_per_mol": 4.33}
{"conformer": "5", "shape": "H7-S1-P2-C3 51°; S1-P2-C3-C4 74°; P2-C3-C4-C5 87°", "delta_e_kj_per_mol": 8.36}

**NC(=O)[C@H]1CCC[C@H](F)N1**

{"conformer": "1", "shape": "H11-N1-C2-O3 -7°; N1-C2-C4-C5 -100°; C2 on C4 equatorial; F9 on C8 axial", "delta_e_kj_per_mol": 0.00}
{"conformer": "2", "shape": "H11-N1-C2-O3 170°; N1-C2-C4-C5 29°; C2 on C4 equatorial; F9 on C8 axial", "delta_e_kj_per_mol": 6.75}
{"conformer": "3", "shape": "H11-N1-C2-O3 9°; N1-C2-C4-C5 167°; C2 on C4 equatorial; F9 on C8 axial", "delta_e_kj_per_mol": 14.88}
{"conformer": "4", "shape": "H11-N1-C2-O3 8°; N1-C2-C4-C5 -153°; C2 on C4 equatorial; F9 on C8 axial", "delta_e_kj_per_mol": 18.69}
{"conformer": "5", "shape": "H11-N1-C2-O3 172°; N1-C2-C4-C5 43°", "delta_e_kj_per_mol": 26.44}